Bond strengths of C=CC(C)OC=N (calculated, isolated molecules, 298.15 K, ±0.4 kcal/mol):

bond: radicals formed, bond dissociation enthalpy (kcal/mol)
C-O: C=C[CH]C + N=C[O], 67.2
C-C: C=C[CH]OC=N + [CH3] (methyl radical), 74.7
C-H: C=C[C](C)OC=N + [H] (hydrogen atom), 84.6
N-H: C=CC(C)OC=[N] + [H] (hydrogen atom), 98.3
C-C: [CH]=C (vinyl radical) + C[CH]OC=N, 98.3
C-O: C=CC(C)[O] + [CH]=N, 98.8
C-H: C=CC(C)O[C]=N + [H] (hydrogen atom), 100.6
C-H: [CH2]C(C=C)OC=N + [H] (hydrogen atom), 103.0
C-H: C=[C]C(C)OC=N + [H] (hydrogen atom), 109.4
C-H: [CH]=CC(C)OC=N + [H] (hydrogen atom), 111.4